**Computed geometry and vibrations (gas phase, Å, at the energy minimum)**

C=CC(C=C)OC/C=C\C1CCC1, C12H18O

Harmonic vibrations (cm^-1): 12, 39, 51, 83, 95, 115, 120, 175, 202, 250, 276, 328, 348, 376, 403, 449, 502, 556, 615, 643, 659, 702, 760, 788, 796, 894, 911, 938, 944, 949, 953, 961, 977, 991, 1011, 1016, 1021, 1032, 1041, 1059, 1103, 1107, 1150, 1163, 1185, 1204, 1238, 1256, 1258, 1271, 1281, 1284, 1304, 1307, 1313, 1328, 1344, 1369, 1391, 1446, 1453, 1458, 1481, 1491, 1502, 1516, 1685, 1694, 1705, 2990, 3046, 3052, 3058, 3068, 3082, 3097, 3112, 3118, 3120, 3134, 3137, 3155, 3157, 3159, 3169, 3231, 3256
Zero-point energy: 170.8 kcal/mol
Entropy at 298.15 K (vibrations below 60 cm^-1 counted as 60): 497.3 J/(mol K)
Rotational constants (GHz): 1.561, 0.393, 0.346

31
C12H18O
C 0.9092 -1.2129 -1.8720
H -4.3735 -1.1669 -3.4302
C -1.4619 -0.7903 0.8765
C 3.3099 1.1186 1.7785
C 1.2321 0.7561 1.3218
C -0.3485 -1.6274 -1.7304
H -0.5976 -2.6813 -1.7901
H 1.1586 -0.1610 -1.8073
H 2.6304 1.3115 -0.3817
H 1.7162 -1.9058 -2.0630
H -2.0413 -0.5063 -3.6066
H 1.2459 -0.2679 0.9502
C 2.0567 0.8407 2.6344
H 2.0509 -0.0284 3.2885
C 2.3662 1.5662 0.6428
C -1.2950 0.6769 1.1240
H 2.1570 2.6350 0.7029
H 3.8231 0.1935 1.5205
C -1.5113 -0.7022 -1.4939
H 4.0357 1.8361 2.1529
C -2.4691 -0.7686 -2.6461
H 1.7682 1.7223 3.2071
O -2.2050 -1.0506 -0.3090
H -0.4996 -1.3044 0.8436
H -2.0550 -1.2342 1.6756
C -0.1413 1.3262 1.3153
H -4.1777 -1.3999 -1.6000
H -1.1260 0.3227 -1.4130
H -0.1917 2.3944 1.5106
C -3.7450 -1.1338 -2.5524
H -2.2204 1.2418 1.1503

C=CC(C=C)OC/C=C\CC, C10H16O

Harmonic vibrations (cm^-1): 20, 45, 49, 77, 99, 111, 185, 219, 235, 266, 306, 321, 381, 416, 458, 506, 544, 569, 657, 710, 773, 801, 876, 900, 945, 950, 960, 994, 1001, 1016, 1022, 1027, 1044, 1046, 1094, 1100, 1114, 1178, 1204, 1268, 1296, 1305, 1308, 1313, 1342, 1347, 1355, 1382, 1413, 1449, 1452, 1464, 1492, 1506, 1508, 1518, 1690, 1692, 1711, 2985, 3028, 3038, 3048, 3094, 3102, 3118, 3120, 3131, 3139, 3150, 3160, 3160, 3171, 3232, 3243
Zero-point energy: 148.6 kcal/mol
Entropy at 298.15 K (vibrations below 60 cm^-1 counted as 60): 475.4 J/(mol K)
Rotational constants (GHz): 1.842, 0.574, 0.497

27
C10H16O
H -2.2479 0.0089 0.0244
H -0.2432 1.2605 -0.3089
C 0.2743 -3.3652 -1.7672
C -1.0820 0.7957 1.5898
H -0.5839 -4.0170 -1.6110
H 1.0938 -3.7223 -1.1448
H 2.4914 -0.4795 1.1902
C -0.0679 -1.9158 -1.4267
C -0.0637 1.5023 0.7472
C -1.1055 3.6961 1.4053
O 1.2549 1.0922 1.1025
H 0.8136 3.4935 0.5770
H -2.0125 3.2163 1.7463
C 1.5685 -0.2287 0.6693
H -1.0544 4.7729 1.4711
H -2.8219 -0.3883 1.7362
H 0.5830 -3.4573 -2.8084
C 1.7854 -0.2851 -0.8114
H 1.3797 -0.9269 -2.7409
C 1.0822 -0.9957 -1.6986
C -2.1032 0.1000 1.0935
C -0.0873 2.9944 0.9129
H 0.7965 -0.9287 0.9943
H 2.5945 0.3381 -1.1755
H -0.3880 -1.8438 -0.3885
H -0.9169 -1.5999 -2.0391
H -0.9394 0.8834 2.6612

C=CC(C=C)OC/C=C/CC#N, C10H13NO

Harmonic vibrations (cm^-1): 24, 35, 66, 87, 95, 118, 129, 196, 215, 240, 276, 336, 348, 359, 369, 438, 543, 601, 662, 700, 730, 733, 865, 911, 947, 950, 960, 964, 996, 1011, 1018, 1026, 1035, 1049, 1064, 1152, 1165, 1177, 1241, 1274, 1289, 1301, 1312, 1324, 1337, 1357, 1366, 1432, 1450, 1459, 1475, 1514, 1688, 1694, 1736, 2301, 2970, 2980, 3016, 3050, 3086, 3142, 3158, 3160, 3161, 3171, 3194, 3237, 3256
Zero-point energy: 129.7 kcal/mol
Entropy at 298.15 K (vibrations below 60 cm^-1 counted as 60): 487.0 J/(mol K)
Rotational constants (GHz): 1.801, 0.378, 0.327

25
C10H13NO
H 2.3306 -3.1086 -2.2076
O -0.0050 -0.4344 0.3480
H -1.6287 1.2713 0.0862
C -0.9506 2.0923 -0.1025
H -2.3792 -2.9245 1.9795
C 0.3590 1.8671 -0.1392
H 2.9182 -2.6853 -0.5076
C -0.4961 -2.6292 1.1033
H 1.0495 2.6816 -0.3295
H -0.1941 -3.6641 1.2101
C -1.6931 -2.2272 1.5221
C -0.6403 4.5035 -0.5847
C 0.5234 -1.7444 0.4487
H -2.1718 3.7155 0.5795
H 0.0838 -2.3057 -1.6299
H 1.7065 0.5778 0.8858
C 0.8918 -2.2810 -0.9073
C 2.1098 -2.7125 -1.2272
H 1.5451 0.2494 -0.8386
C -1.5985 3.4354 -0.3058
N 0.1380 5.3294 -0.8038
H -2.3085 3.3907 -1.1331
H 1.4279 -1.7272 1.0734
H -2.0014 -1.1978 1.4194
C 0.9838 0.5279 0.0607

C=CC(C=C)OC/C=C/CC(=O)O, C10H14O3

Harmonic vibrations (cm^-1): 12, 22, 28, 58, 91, 104, 107, 174, 188, 223, 275, 319, 337, 362, 405, 446, 465, 514, 582, 601, 615, 652, 702, 706, 818, 890, 892, 940, 950, 951, 967, 987, 1008, 1016, 1022, 1039, 1078, 1108, 1115, 1152, 1164, 1191, 1234, 1280, 1304, 1306, 1313, 1326, 1328, 1356, 1370, 1374, 1409, 1447, 1459, 1472, 1500, 1686, 1693, 1723, 1824, 2994, 3028, 3047, 3097, 3137, 3137, 3148, 3156, 3159, 3163, 3170, 3232, 3257, 3770
Zero-point energy: 140.4 kcal/mol
Entropy at 298.15 K (vibrations below 60 cm^-1 counted as 60): 505.8 J/(mol K)
Rotational constants (GHz): 1.176, 0.388, 0.369

27
C10H14O3
C -2.0292 1.3834 -2.0120
H 0.3015 0.0154 -2.3949
H 3.1581 -2.5601 -0.1237
H 1.5260 1.5156 0.0112
O -3.2759 1.4895 -0.0001
H 0.8036 -2.8662 1.8142
C 2.5066 -3.0323 0.5957
C -3.1632 0.8406 -1.1808
C -0.0099 0.4999 2.4396
H -0.7031 2.0993 -0.3933
C 1.6097 0.7647 -0.7795
C 1.0669 -0.9820 0.7384
H 0.0262 1.1008 3.3369
H 2.4409 1.0374 -1.4283
H 0.0480 -0.9894 0.3310
H 2.7268 -4.0444 0.9020
H -0.9653 0.4092 1.9376
O -3.9012 -0.0516 -1.5002
C 1.4531 -2.3878 1.0907
C 0.3323 0.7053 -1.5574
H -2.3193 2.3897 -2.3240
C -0.7387 1.4356 -1.2500
H -1.9436 0.7587 -2.8965
O 1.9734 -0.4983 -0.2397
H -4.0296 1.0915 0.4534
H 2.0323 -0.0119 2.4634
C 1.0737 -0.1125 1.9662

C=CC(C=C)OC/C=C\CC(=O)O, C10H14O3

Harmonic vibrations (cm^-1): 20, 38, 68, 76, 83, 101, 129, 162, 193, 224, 266, 303, 328, 399, 434, 451, 458, 536, 607, 624, 648, 702, 750, 767, 798, 901, 906, 930, 953, 955, 983, 993, 1004, 1010, 1018, 1020, 1026, 1080, 1110, 1158, 1190, 1208, 1260, 1275, 1298, 1300, 1307, 1318, 1320, 1333, 1401, 1426, 1442, 1461, 1471, 1485, 1531, 1690, 1700, 1701, 1833, 2994, 3007, 3062, 3080, 3134, 3144, 3148, 3160, 3165, 3167, 3191, 3239, 3244, 3538
Zero-point energy: 140.7 kcal/mol
Entropy at 298.15 K (vibrations below 60 cm^-1 counted as 60): 500.0 J/(mol K)
Rotational constants (GHz): 1.200, 0.489, 0.372

27
C10H14O3
H 1.1708 2.9187 -0.0286
H -1.5705 -0.1581 0.6208
H 1.4482 -1.1714 0.1219
H -2.1791 1.6513 -3.0684
C 1.1843 -0.4051 0.8605
H 2.0657 0.2145 1.0271
C 0.4754 1.0299 -0.9144
H -0.5525 -2.2034 0.1046
H -0.5588 -2.3018 3.1846
C 0.7191 -1.0259 2.1417
H 0.8938 0.2778 -1.5938
C -2.4461 -1.8083 1.0154
H 3.3935 2.9268 -1.0602
C -0.7954 1.5734 -1.4847
H 1.2009 -0.7015 3.0539
H -1.3306 2.2815 -0.8623
O -3.4517 -2.4319 1.2188
C -1.2628 1.2308 -2.6817
C 1.4862 2.1128 -0.6821
C 2.6973 2.1197 -1.2344
H 3.0179 1.3181 -1.8873
H -0.7368 0.5213 -3.3068
H -1.1996 -3.5092 1.1157
O -2.4755 -0.4966 0.7559
O 0.1272 0.3971 0.3273
C -0.2646 -1.9260 2.2124
C -1.0562 -2.4344 1.0443

C=CC(C=C)OC/C=C\N, C8H13NO

Harmonic vibrations (cm^-1): 32, 47, 78, 104, 139, 196, 222, 273, 317, 351, 370, 426, 451, 516, 596, 648, 656, 703, 705, 762, 894, 912, 947, 949, 957, 968, 1009, 1020, 1026, 1058, 1066, 1111, 1149, 1166, 1204, 1303, 1308, 1313, 1321, 1331, 1366, 1400, 1441, 1447, 1459, 1500, 1650, 1687, 1692, 1713, 2998, 3035, 3080, 3140, 3155, 3160, 3168, 3180, 3206, 3235, 3252, 3555, 3685
Zero-point energy: 124.1 kcal/mol
Entropy at 298.15 K (vibrations below 60 cm^-1 counted as 60): 438.6 J/(mol K)
Rotational constants (GHz): 1.630, 1.050, 0.748

23
C8H13NO
H 1.7206 -1.8990 1.4970
C -2.1221 1.7087 -0.8050
C 0.7058 -1.5561 1.3606
C 0.1124 0.5755 -0.6240
H 0.8249 -1.9638 -0.7358
H -0.6677 -2.5262 0.0220
H -2.7072 2.6104 -0.9106
H -1.5994 -0.3334 1.5075
H 0.4208 0.2324 -2.7739
H -2.6445 0.7657 -0.7403
H 2.8705 0.3921 -2.7531
O -0.6839 -0.5780 -0.4118
N -1.2437 -0.5872 2.4163
C 0.9634 0.4186 -1.8536
C 0.0677 -1.0282 2.4165
H 2.8344 0.6765 -0.9266
H 0.5709 -0.9638 3.3721
H -1.4803 0.0699 3.1370
H -0.2808 2.7151 -0.8404
C 2.2923 0.4980 -1.8465
H 0.7709 0.7300 0.2399
C 0.0679 -1.7207 0.0127
C -0.7928 1.7634 -0.7601